Heats of reaction (calculated, isolated molecules, 298.15 K, ±0.5 to 1 kcal/mol):

| reaction | type | ΔH (kcal/mol) | Gibbs energy of reaction (kcal/mol) |
| --- | --- | --- | --- |
| N#CCOc1cccc(Cc2ccco2)c1 + O[N+](=O)[O-] = N#CCOc1cccc(Cc2cc([N+](=O)[O-])co2)c1 + O | nitration of the aromatic ring with nitric acid | -27.8 | -26.0 |
| N#CCOc1cccc(Cc2ccco2)c1 + ClCl = N#CC(Cl)Oc1cccc(Cc2ccco2)c1 + Cl | chlorination of a saturated carbon | -25.4 | -24.5 |
| CCc1ccc2ccc(C#N)cc2n1 + O[N+](=O)[O-] = CCc1ccc2ccc(C#N)c([N+](=O)[O-])c2n1 + O | nitration of the aromatic ring with nitric acid | -20.7 | -19.5 |
| CCc1ccc2ccc(C#N)cc2n1 + ClCl = CCc1ccc2ccc(C#N)c(Cl)c2n1 + Cl | chlorination of the aromatic ring | -25.8 | -25.2 |
| O=[N+]([O-])C1CCC(O)CC1C1CC1 = O=[N+]([O-])C1CCC=CC1C1CC1 + O | loss of water | 10.7 | -0.8 |
| O=[N+]([O-])C1CCC(O)CC1C1CC1 + ClCl = O=[N+]([O-])C1(Cl)CCC(O)CC1C1CC1 + Cl | chlorination of a saturated carbon | -25.9 | -24.7 |
| COC(=O)N1CC(C(F)(F)F)CC1=O + ClCl = COC(=O)N1CC(Cl)(C(F)(F)F)CC1=O + Cl | chlorination of a saturated carbon | -25.6 | -24.6 |
| COC(=O)N1CC(C(F)(F)F)CC1=O + O = CO + O=C(O)N1CC(C(F)(F)F)CC1=O | hydrolysis of the C(=O)-O bond | -0.8 | -1.4 |
| Cc1ccc(C(CS)N=O)cc1 + ClCl = Cc1ccc(C(CS)N=O)cc1Cl + Cl | chlorination of the aromatic ring | -29.9 | -28.6 |
| Cc1ccc(C(CS)N=O)cc1 + O[N+](=O)[O-] = Cc1ccc(C(CS)N=O)c([N+](=O)[O-])c1 + O | nitration of the aromatic ring with nitric acid | -26.6 | -24.9 |
| N=COC(F)(F)F + [H][H] = NCOC(F)(F)F | hydrogenation of the C=N bond | -23.8 | -15.2 |
| N#Cc1cc2ccc(Cl)cc2o1 + O[N+](=O)[O-] = N#Cc1oc2cc(Cl)ccc2c1[N+](=O)[O-] + O | nitration of the aromatic ring with nitric acid | -21.9 | -20.6 |
| N#Cc1cc2ccc(Cl)cc2o1 + ClCl = N#Cc1cc2cc(Cl)c(Cl)cc2o1 + Cl | chlorination of the aromatic ring | -25.9 | -25.4 |
| CN(C)c1cccc2ccc(C=O)cc12 + ClCl = CN(C)c1cc(Cl)cc2ccc(C=O)cc12 + Cl | chlorination of the aromatic ring | -29.6 | -29.1 |
| CN(C)c1cccc2ccc(C=O)cc12 + CO = COC(O)c1ccc2cccc(N(C)C)c2c1 | addition of methanol to the carbonyl group | -7.3 | 5.4 |